Calculated geometry and vibrations of C[Si@@](CCO)(COC(F)(F)F)[C@H](CO)c1cccc2nccnc12, C15H19F3N2O3Si (gas phase, Å, at the energy minimum)

43
C[Si@@](CCO)(COC(F)(F)F)[C@H](CO)c1cccc2nccnc12 C15H19F3N2O3Si
C 1.30 -2.57 1.47
Si 0.66 -0.89 1.00
C -0.75 -0.33 2.11
C -1.74 -1.46 2.40
O -2.07 -2.20 1.24
C 2.04 0.38 1.32
O 3.28 -0.10 0.73
C 4.32 0.73 0.85
F 4.11 1.91 0.27
F 5.37 0.17 0.27
F 4.63 0.98 2.13
C 0.13 -0.87 -0.82
C 1.13 -1.51 -1.79
O 2.39 -0.86 -1.90
C -0.37 0.48 -1.25
C 0.48 1.47 -1.71
C 0.00 2.73 -2.13
C -1.33 3.03 -2.09
C -2.24 2.06 -1.62
N -3.57 2.37 -1.60
C -4.38 1.45 -1.16
C -3.92 0.19 -0.70
N -2.65 -0.13 -0.71
C -1.77 0.79 -1.19
H 0.54 -3.33 1.30
H 2.19 -2.84 0.89
H 1.58 -2.59 2.53
H -0.34 0.05 3.05
H -1.27 0.51 1.63
H -2.65 -1.05 2.87
H -1.30 -2.17 3.10
H -2.34 -1.58 0.55
H 1.80 1.35 0.90
H 2.19 0.49 2.39
H -0.72 -1.56 -0.82
H 0.71 -1.49 -2.80
H 1.27 -2.56 -1.51
H 2.84 -0.88 -1.05
H 1.53 1.25 -1.78
H 0.71 3.46 -2.49
H -1.72 3.98 -2.41
H -5.44 1.68 -1.14
H -4.62 -0.54 -0.31

Vibrational wavenumbers, cm⁻¹: 13, 21, 29, 58, 65, 72, 109, 116, 130, 137, 144, 152, 157, 161, 169, 186, 190, 200, 212, 227, 246, 263, 298, 310, 428, 435, 441, 447, 466, 476, 481, 488, 535, 550, 584, 600, 618, 624, 653, 669, 675, 686, 718, 728, 735, 759, 765, 789, 796, 815, 833, 851, 855, 885, 886, 891, 945, 949, 967, 977, 988, 1008, 1014, 1031, 1060, 1063, 1094, 1097, 1121, 1153, 1164, 1167, 1202, 1212, 1222, 1236, 1260, 1266, 1275, 1285, 1289, 1292, 1302, 1314, 1323, 1345, 1386, 1392, 1405, 1421, 1433, 1439, 1447, 1462, 1469, 1470, 1487, 1503, 1514, 1528, 1532, 1604, 1621, 1643, 3006, 3012, 3024, 3029, 3040, 3058, 3062, 3083, 3087, 3099, 3110, 3125, 3166, 3183, 3191, 3210, 3215, 3606, 3788
Zero-point energy: 209.1 kcal/mol
Entropy at 298.15 K (vibrations below 60 cm^-1 counted as 60): 678.5 J/(mol K)
Rotational constants (GHz): 0.346, 0.152, 0.126